Tautomeric equilibria, calculated (gas phase, 298.15 K, machine-learned potential, ±1.7 kJ/mol):

tautomer A	tautomer B	ΔH (A to B) (kJ/mol)	ΔG (A to B) (kJ/mol)
C=CC(OC#N)C(N)=O	C=CC(OC#N)C(=N)O	54.9	56.9
C=CC(OC#N)C(N)=O	C=CC(OC#N)=C(N)O	80.6	83.9
CCNC(=O)CC(N)=O	CCNC(=O)C=C(N)O	35.7	38.1
CCNC(=O)CC(N)=O	CCN=C(O)CC(N)=O	56.4	56.9
CCNC(=O)CC(N)=O	CCN=C(O)CC(=N)O	115.7	116.5
CCNC(=O)CC(N)=O	CCN=C(O)C=C(N)O	99.0	101.8
O=[N+]([O-])c1nc[nH]n1	[O-][N+](O)=C1N=CN=N1	101.9	103.7
O=[N+]([O-])c1nc[nH]n1	O=[N+]([O-])C1N=CN=N1	119.5	118.0
O=[N+]([O-])c1nc[nH]n1	O=[N+]([O-])c1ncn[nH]1	-2.3	-1.8
O=[N+]([O-])c1nc[nH]n1	O=[N+]([O-])c1nnc[nH]1	20.5	20.8
C#Cc1cnccc1S	C#Cc1c[nH]ccc1=S	37.7	38.1
C#Cc1cnccc1S	C#CC1C=NC=CC1=S	139.8	138.1
ON=CBr	O=NCBr	70.5	67.9
C=C(C)CC(=O)OOC	C=C(C)C=C(O)OOC	78.1	77.4
NC(=O)c1cscc1F	N=C(O)c1cscc1F	50.8	52.6
O=C(O)COC(=O)CO	O=C(O)COC(O)=CO	106.2	108.4
O=C(O)COC(=O)CO	O=C(CO)OC=C(O)O	105.9	107.1
O=C(O)COC(=O)CO	O=CC(O)OCC(=O)O	73.3	73.7
O=C(O)COC(=O)CO	O=CC(O)OC=C(O)O	169.2	171.7
Nc1cnc[nH]1	Nc1c[nH]cn1	-10.2	-7.6
C#Cc1cn[nH]n1	C#Cc1c[nH]nn1	14.4	14.2
C#Cc1cn[nH]n1	C#Cc1cnn[nH]1	12.7	12.4
NC(=O)CC(=O)C1CO1	NC(=O)CC(O)=C1CO1	86.9	85.5
NC(=O)CC(=O)C1CO1	NC(=O)C=C(O)C1CO1	-4.6	-3.0
NC(=O)CC(=O)C1CO1	N=C(O)C=C(O)C1CO1	66.6	68.8
NC(=O)CC(=O)C1CO1	N=C(O)CC(=O)C1CO1	57.5	57.3